# Conformers, computed (gas phase, atoms numbered as in the SMILES, hydrogens last, machine-learned potential, ±0.1 kcal/mol)

## COc1ccc(/C(=C/OC(F)(F)F)C2CC2)cc1

conformer: shape | relative energy (kcal/mol)
1: C1-O2-C3-C4 1°; C5-C6-C7-C8 -36°; C7-C8-O9-C10 -175°; C8-O9-C10-F11 179°; C6-C7-C14-C15 -49° | 0.00
2: C1-O2-C3-C4 -180°; C5-C6-C7-C8 -35°; C7-C8-O9-C10 173°; C8-O9-C10-F11 -60°; C6-C7-C14-C15 -44° | 0.05
3: C1-O2-C3-C4 180°; C5-C6-C7-C8 -34°; C7-C8-O9-C10 -159°; C8-O9-C10-F11 -59°; C6-C7-C14-C15 -45° | 0.12
4: C1-O2-C3-C4 -179°; C5-C6-C7-C8 -43°; C7-C8-O9-C10 146°; C8-O9-C10-F11 178°; C6-C7-C14-C15 -146° | 0.89

## COc1ccc(/C(=C\OC(F)(F)F)C2CC2)cc1

1: C1-O2-C3-C4 1°; C5-C6-C7-C8 -19°; C7-C8-O9-C10 175°; C8-O9-C10-F11 60°; C6-C7-C14-C15 -142° | 0.00
2: C1-O2-C3-C4 -180°; C5-C6-C7-C8 155°; C7-C8-O9-C10 -164°; C8-O9-C10-F11 180°; C6-C7-C14-C15 -68° | 0.03
3: C1-O2-C3-C4 1°; C5-C6-C7-C8 159°; C7-C8-O9-C10 -180°; C8-O9-C10-F11 60°; C6-C7-C14-C15 -69° | 0.05